## Molecules in contact (computed, gas phase, best geometry found, against the relaxed molecules far apart, machine-learned potential, ±0.004 eV)

pair: binding energy (eV); closest contact
C#CCC[SiH2]N with dimethylamine, CNC: 0.259; H···N 2.16 Å